Computed bond strengths (isolated molecules, 298.15 K, ±0.6 kcal/mol)

**CC(=O)C[SiH2]OCc1ccc(C#N)cc1**

bond,radicals formed,bond dissociation enthalpy (kcal/mol)
C-H,CC(=O)C[SiH2]O[CH]c1ccc(C#N)cc1 + [H] (hydrogen atom),82.9
C-O,CC(=O)C[SiH2][O] + [CH2]c1ccc(C#N)cc1,84.1
C-C,C[C]=O (acetyl radical) + [CH2][SiH2]OCc1ccc(C#N)cc1,84.3
C-C,[CH3] (methyl radical) + N#Cc1ccc(CO[SiH2]C[C]=O)cc1,85.1
C-Si,[CH2]C(C)=O + N#Cc1ccc(CO[SiH2])cc1,87.7
Si-H,CC(=O)C[SiH]OCc1ccc(C#N)cc1 + [H] (hydrogen atom),93.1
C-H,CC(=O)[CH][SiH2]OCc1ccc(C#N)cc1 + [H] (hydrogen atom),93.9
C-H,[CH2]C(=O)C[SiH2]OCc1ccc(C#N)cc1 + [H] (hydrogen atom),96.7
C-C,[CH2]O[SiH2]CC(C)=O + N#Cc1cc[c]cc1,101.4
C-H,CC(=O)C[SiH2]OCc1[c]cc(C#N)cc1 + [H] (hydrogen atom),113.2
C-H,CC(=O)C[SiH2]OCc1c[c]c(C#N)cc1 + [H] (hydrogen atom),113.9
O-Si,CC(=O)C[SiH2] + N#Cc1ccc(C[O])cc1,116.8
C-C,CC(=O)C[SiH2]OCc1cc[c]cc1 + [C]#N,133.7

**OCCC=NCOC(F)(F)F**

bond,radicals formed,bond dissociation enthalpy (kcal/mol)
C-N,[N]=CCCO + [CH2]OC(F)(F)F,78.5
C-C,[CH2]O + [CH2]C=NCOC(F)(F)F,79.9
C-H,OCCC=N[CH]OC(F)(F)F + [H] (hydrogen atom),85.7
C-O,[CH2]N=CCCO + [O]C(F)(F)F,88.5
C-H,OC[CH]C=NCOC(F)(F)F + [H] (hydrogen atom),90.0
C-C,[CH2]CO + [CH]=NCOC(F)(F)F,95.2
C-H,O[CH]CC=NCOC(F)(F)F + [H] (hydrogen atom),96.2
C-O,[OH] (hydroxyl radical) + [CH2]CC=NCOC(F)(F)F,96.4
C-H,OCC[C]=NCOC(F)(F)F + [H] (hydrogen atom),99.1
C-O,[O]CN=CCCO + F[C](F)F,102.5
O-H,[O]CCC=NCOC(F)(F)F + [H] (hydrogen atom),107.9
C-F,OCCC=NCO[C](F)F + [F] (fluorine atom),128.0